Conformers (calculated, isolated molecules, atoms numbered as in the SMILES, hydrogens last, ±0.4 kJ/mol)

**C#CC[C@H]1C(=O)NC(=O)[C@H]1C1CCC1**

conformer: shape, ΔE (kJ/mol)
1: C2-C3-C4-C5 173°; C8-C10-C11-C12 46°, 0.00
2: C2-C3-C4-C5 -57°; C8-C10-C11-C12 -172°, 4.92
3: C2-C3-C4-C5 -52°; C8-C10-C11-C12 41°, 7.89
4: C2-C3-C4-C5 165°; C8-C10-C11-C12 -56°, 10.64

**C#CC[C@H]1C(=O)NC(=O)[C@@H]1C1CCC1**

1: C2-C3-C4-C5 -64°; C8-C10-C11-C12 69°, 0.00
2: C2-C3-C4-C5 -63°; C8-C10-C11-C12 -65°, 0.41
3: C2-C3-C4-C5 -63°; C8-C10-C11-C12 -49°, 1.05
4: C2-C3-C4-C5 178°; C8-C10-C11-C12 59°, 1.16
5: C2-C3-C4-C5 178°; C8-C10-C11-C12 -66°, 1.31

**C#CC[C@H]1C(=O)NC(=O)[C@H]1CC=C**

1: C2-C3-C4-C5 -58°; C8-C10-C11-C12 -168°; C10-C11-C12-C13 -126°, 0.00
2: C2-C3-C4-C5 174°; C8-C10-C11-C12 52°; C10-C11-C12-C13 125°, 1.91
3: C2-C3-C4-C5 173°; C8-C10-C11-C12 52°; C10-C11-C12-C13 -109°, 3.37
4: C2-C3-C4-C5 175°; C8-C10-C11-C12 -69°; C10-C11-C12-C13 -121°, 4.55
5: C2-C3-C4-C5 -58°; C8-C10-C11-C12 -71°; C10-C11-C12-C13 -119°, 5.39

**C#CC[C@H]1C(=O)NC(=O)[C@@H]1CC=C**

1: C2-C3-C4-C5 -66°; C8-C10-C11-C12 176°; C10-C11-C12-C13 115°, 0.00
2: C2-C3-C4-C5 -65°; C8-C10-C11-C12 -59°; C10-C11-C12-C13 -114°, 0.61
3: C2-C3-C4-C5 178°; C8-C10-C11-C12 -59°; C10-C11-C12-C13 -113°, 0.74
4: C2-C3-C4-C5 -64°; C8-C10-C11-C12 -62°; C10-C11-C12-C13 100°, 4.63
5: C2-C3-C4-C5 179°; C8-C10-C11-C12 177°; C10-C11-C12-C13 119°, 4.85

**C#CC[C@H]1C(=O)NC(=O)[C@@H]1CN**

1: C2-C3-C4-C5 -66°; C8-C10-C11-N12 -57°; C10-C11-N12-H21 -164°, 0.00
2: C2-C3-C4-C5 179°; C8-C10-C11-N12 -56°; C10-C11-N12-H21 -160°, 0.47
3: C2-C3-C4-C5 -65°; C8-C10-C11-N12 180°; C10-C11-N12-H21 -72°, 4.22
4: C2-C3-C4-C5 179°; C8-C10-C11-N12 67°; C10-C11-N12-H21 67°, 6.67
5: C2-C3-C4-C5 -64°; C8-C10-C11-N12 66°; C10-C11-N12-H21 -52°, 6.84

**C#CC[C@H]1C(=O)NC(=O)[C@H]1Cc1ccccc1**

1: C2-C3-C4-C5 -59°; C8-C10-C11-C12 -175°; C10-C11-C12-C13 -127°, 0.00
2: C2-C3-C4-C5 178°; C8-C10-C11-C12 59°; C10-C11-C12-C13 -71°, 3.31
3: C2-C3-C4-C5 175°; C8-C10-C11-C12 -69°; C10-C11-C12-C13 100°, 7.19
4: C2-C3-C4-C5 164°; C8-C10-C11-C12 -166°; C10-C11-C12-C13 58°, 7.87
5: C2-C3-C4-C5 -61°; C8-C10-C11-C12 -87°; C10-C11-C12-C13 -91°, 8.97